## Heats of reaction (computed, gas phase, 298.15 K, ±0.8 kcal/mol)

| reaction | reaction enthalpy (kcal/mol) | Gibbs energy of reaction (kcal/mol) |
| --- | --- | --- |
| O=P(O)(O)Oc1ncccc1C1CC1 + chlorine (ClCl) ⇌ O=P(O)(O)Oc1ncccc1C1(Cl)CC1 + hydrogen chloride (Cl) | -27.9 | -26.9 |
| O=P(O)(O)Oc1ncccc1C1CC1 + hydrogen ([H][H]) ⇌ CC(C)c1cccnc1OP(=O)(O)O | -37.5 | -29.3 |
| O=P(O)(O)Oc1ncccc1C1CC1 + chlorine (ClCl) ⇌ O=P(O)(O)Oc1nccc(Cl)c1C1CC1 + hydrogen chloride (Cl) | -27.5 | -26.6 |
| O=P(O)(O)Oc1ncccc1C1CC1 + nitric acid (O[N+](=O)[O-]) ⇌ O=[N+]([O-])c1ccc(C2CC2)c(OP(=O)(O)O)n1 + water (O) | -27.9 | -26.6 |
| O=P(O)(O)Oc1ncccc1C1CC1 + chlorine (ClCl) ⇌ O=P(O)(O)Oc1ncccc1C1CC1Cl + hydrogen chloride (Cl) | -27.6 | -26.8 |
| O=P(O)(O)Oc1ncccc1C1CC1 + nitric acid (O[N+](=O)[O-]) ⇌ O=[N+]([O-])c1cnc(OP(=O)(O)O)c(C2CC2)c1 + water (O) | -27.2 | -25.8 |
| O=P(O)(O)Oc1ncccc1C1CC1 + water (O) ⇌ phosphoric acid (O=P(O)(O)O) + Oc1ncccc1C1CC1 | -0.4 | -2.2 |
| O=P(O)(O)Oc1ncccc1C1CC1 + hydrogen ([H][H]) ⇌ CCCc1cccnc1OP(=O)(O)O | -36.8 | -28.9 |
| O=P(O)(O)c1ncccc1F + chlorine (ClCl) ⇌ O=P(O)(O)c1ncc(Cl)cc1F + hydrogen chloride (Cl) | -27.1 | -26.6 |
| O=P(O)(O)c1ncccc1F + nitric acid (O[N+](=O)[O-]) ⇌ O=[N+]([O-])c1ccc(F)c(P(=O)(O)O)n1 + water (O) | -26.1 | -24.8 |
| O=P(O)(O)c1ncccc1F + nitric acid (O[N+](=O)[O-]) ⇌ O=[N+]([O-])c1ccnc(P(=O)(O)O)c1F + water (O) | -19.3 | -18.1 |
| O=P(O)(O)c1ncccc1F + chlorine (ClCl) ⇌ O=P(O)(O)c1nc(Cl)ccc1F + hydrogen chloride (Cl) | -28.7 | -28.2 |
| O=P(O)(O)c1ncccc1S + chlorine (ClCl) ⇌ O=P(O)(O)c1ncc(Cl)cc1S + hydrogen chloride (Cl) | -27.7 | -27.2 |
| O=P(O)(O)c1ncccc1S + chlorine (ClCl) ⇌ O=P(O)(O)c1nc(Cl)ccc1S + hydrogen chloride (Cl) | -29.3 | -28.9 |
| O=P(O)(O)c1ncccc1S + nitric acid (O[N+](=O)[O-]) ⇌ O=[N+]([O-])c1ccnc(P(=O)(O)O)c1S + water (O) | -23.3 | -21.6 |
| O=P(O)(O)c1ncccc1S + nitric acid (O[N+](=O)[O-]) ⇌ O=[N+]([O-])c1cnc(P(=O)(O)O)c(S)c1 + water (O) | -25.7 | -24.4 |
| 2-sulfooxypyridine (O=S(=O)(O)Oc1ccccn1) + water (O) ⇌ O=S(=O)(O)O + 2-hydroxypyridine (Oc1ccccn1) | 0.0 | -1.7 |
| 2-sulfooxypyridine (O=S(=O)(O)Oc1ccccn1) + chlorine (ClCl) ⇌ O=S(=O)(O)Oc1ncccc1Cl + hydrogen chloride (Cl) | -25.1 | -24.6 |
| 2-sulfooxypyridine (O=S(=O)(O)Oc1ccccn1) + nitric acid (O[N+](=O)[O-]) ⇌ O=[N+]([O-])c1ccnc(OS(=O)(=O)O)c1 + water (O) | -24.7 | -23.2 |
| 2-sulfooxypyridine (O=S(=O)(O)Oc1ccccn1) + nitric acid (O[N+](=O)[O-]) ⇌ O=[N+]([O-])c1ccc(OS(=O)(=O)O)nc1 + water (O) | -25.5 | -24.2 |
| 2-sulfooxypyridine (O=S(=O)(O)Oc1ccccn1) + chlorine (ClCl) ⇌ O=S(=O)(O)Oc1ccc(Cl)cn1 + hydrogen chloride (Cl) | -26.5 | -26.1 |
| O=S(=O)(O)Oc1ncccc1Cl + nitric acid (O[N+](=O)[O-]) ⇌ O=[N+]([O-])c1ccnc(OS(=O)(=O)O)c1Cl + water (O) | -19.0 | -17.7 |
| O=S(=O)(O)Oc1ncccc1Cl + chlorine (ClCl) ⇌ O=S(=O)(O)Oc1nc(Cl)ccc1Cl + hydrogen chloride (Cl) | -28.4 | -27.9 |
| O=S(=O)(O)Oc1ncccc1Cl + nitric acid (O[N+](=O)[O-]) ⇌ O=[N+]([O-])c1ccc(Cl)c(OS(=O)(=O)O)n1 + water (O) | -26.1 | -24.8 |
| O=S(=O)(O)Oc1ncccc1Cl + water (O) ⇌ O=S(=O)(O)O + Oc1ncccc1Cl | -1.6 | -3.3 |
| O=S(=O)(O)Oc1ncccc1Cl + chlorine (ClCl) ⇌ O=S(=O)(O)Oc1nccc(Cl)c1Cl + hydrogen chloride (Cl) | -26.5 | -25.8 |
| O=[N+]([O-])Nc1ncccc1Cl + nitric acid (O[N+](=O)[O-]) ⇌ O=[N+]([O-])Nc1nc([N+](=O)[O-])ccc1Cl + water (O) | -26.1 | -24.8 |
| O=[N+]([O-])Nc1ncccc1Cl + chlorine (ClCl) ⇌ O=[N+]([O-])Nc1ncc(Cl)cc1Cl + hydrogen chloride (Cl) | -27.1 | -26.7 |
| O=[N+]([O-])Nc1ncccc1Cl + chlorine (ClCl) ⇌ O=[N+]([O-])Nc1nc(Cl)ccc1Cl + hydrogen chloride (Cl) | -29.1 | -28.6 |
| O=[N+]([O-])Nc1ncccc1Cl + nitric acid (O[N+](=O)[O-]) ⇌ O=[N+]([O-])Nc1nccc([N+](=O)[O-])c1Cl + water (O) | -20.0 | -18.7 |
| 2-(4-nitrophenyl)pyridine (O=[N+]([O-])c1ccc(-c2ccccn2)cc1) + 3 hydrogen ([H][H]) ⇌ 2-(4-aminophenyl)pyridine (Nc1ccc(-c2ccccn2)cc1) + 2 water (O) | -109.6 | -106.4 |
| 2-(4-nitrophenyl)pyridine (O=[N+]([O-])c1ccc(-c2ccccn2)cc1) + chlorine (ClCl) ⇌ O=[N+]([O-])c1ccc(-c2cc(Cl)ccn2)cc1 + hydrogen chloride (Cl) | -29.0 | -28.3 |
| 2-(4-nitrophenyl)pyridine (O=[N+]([O-])c1ccc(-c2ccccn2)cc1) + nitric acid (O[N+](=O)[O-]) ⇌ O=[N+]([O-])c1ccc(-c2ccccn2)cc1[N+](=O)[O-] + water (O) | -19.4 | -17.7 |
| 2-(4-nitrophenyl)pyridine (O=[N+]([O-])c1ccc(-c2ccccn2)cc1) + chlorine (ClCl) ⇌ O=[N+]([O-])c1ccc(-c2ccccn2)c(Cl)c1 + hydrogen chloride (Cl) | -25.7 | -25.0 |
| 2-(4-nitrophenyl)pyridine (O=[N+]([O-])c1ccc(-c2ccccn2)cc1) + nitric acid (O[N+](=O)[O-]) ⇌ O=[N+]([O-])c1ccc(-c2cccc([N+](=O)[O-])n2)cc1 + water (O) | -28.2 | -26.6 |
| 3-(4-nitrophenyl)pyridine (O=[N+]([O-])c1ccc(-c2cccnc2)cc1) + 3 hydrogen ([H][H]) ⇌ 3-(4-aminophenyl)pyridine (Nc1ccc(-c2cccnc2)cc1) + 2 water (O) | -109.9 | -106.7 |
| 3-(4-nitrophenyl)pyridine (O=[N+]([O-])c1ccc(-c2cccnc2)cc1) + chlorine (ClCl) ⇌ O=[N+]([O-])c1ccc(-c2cncc(Cl)c2)cc1 + hydrogen chloride (Cl) | -28.1 | -27.5 |
| 3-(4-nitrophenyl)pyridine (O=[N+]([O-])c1ccc(-c2cccnc2)cc1) + nitric acid (O[N+](=O)[O-]) ⇌ O=[N+]([O-])c1ccc(-c2cccnc2)cc1[N+](=O)[O-] + water (O) | -18.9 | -17.3 |
| 3-(4-nitrophenyl)pyridine (O=[N+]([O-])c1ccc(-c2cccnc2)cc1) + nitric acid (O[N+](=O)[O-]) ⇌ O=[N+]([O-])c1ccc(-c2cncc([N+](=O)[O-])c2)cc1 + water (O) | -27.4 | -25.9 |
| 3-(4-nitrophenyl)pyridine (O=[N+]([O-])c1ccc(-c2cccnc2)cc1) + chlorine (ClCl) ⇌ O=[N+]([O-])c1ccc(-c2cccnc2)c(Cl)c1 + hydrogen chloride (Cl) | -26.1 | -25.5 |